# Geometry, calculated (gas phase, Å, at the energy minimum)

19
C6H11FO
F 0.134 2.780 1.083
C 1.356 1.225 -0.185
C -0.510 -0.630 -0.099
H -0.052 -2.722 -0.407
H -0.539 2.096 -0.692
C 0.399 2.374 -0.219
C -0.939 -0.783 1.356
O 1.387 0.427 -1.372
C 0.920 -0.172 -0.154
C -0.655 -1.938 -0.868
H -1.692 -2.271 -0.868
H 2.335 1.460 0.221
H -1.135 0.122 -0.582
H 0.832 3.222 -0.748
H -0.300 -1.504 1.869
H -0.878 0.166 1.888
H 1.630 -0.882 0.264
H -1.964 -1.148 1.415
H -0.330 -1.822 -1.901

Structure: CC(C)[C@H]1O[C@H]1CF

19
C6H11FO
H 2.952 -0.099 -1.171
H -1.171 1.733 0.424
C -2.294 0.307 1.667
H -0.203 -1.200 0.716
H 2.663 0.061 0.566
F -3.311 0.105 0.746
C 2.273 -0.360 -0.360
C 0.294 -0.434 -1.922
C -0.041 -0.144 0.511
H -0.694 -0.030 -2.138
H -2.643 1.039 2.393
H 0.913 1.250 -0.739
C -1.073 0.789 0.950
H 0.944 -0.224 -2.770
O 0.139 0.645 1.697
H 2.266 -1.447 -0.266
C 0.870 0.162 -0.643
H 0.203 -1.518 -1.833
H -2.086 -0.637 2.170

Structure: CC(C)[C@H]1O[C@@H]1CF